Conformers, calculated (isolated molecules, atoms numbered as in the SMILES, hydrogens last, machine-learned potential, ±0.4 kJ/mol)

C[Si](C)(C)CC(=O)OC(=O)Cc1ccccc1

| conformer | shape | relative energy (kJ/mol) |
| --- | --- | --- |
| 1 | C1-Si2-C5-C6 -78°; Si2-C5-C6-O7 -97°; C5-C6-O8-C9 171°; C6-O8-C9-O10 -49°; O8-C9-C11-C12 -63° | 0.00 |
| 2 | C1-Si2-C5-C6 -58°; Si2-C5-C6-O7 -84°; C5-C6-O8-C9 169°; C6-O8-C9-O10 -46°; O8-C9-C11-C12 -59° | 0.54 |
| 3 | C1-Si2-C5-C6 58°; Si2-C5-C6-O7 9°; C5-C6-O8-C9 -158°; C6-O8-C9-O10 -141°; O8-C9-C11-C12 37° | 7.91 |
| 4 | C1-Si2-C5-C6 177°; Si2-C5-C6-O7 -90°; C5-C6-O8-C9 -166°; C6-O8-C9-O10 -138°; O8-C9-C11-C12 135° | 8.97 |

Cc1ccc(CC(=O)OC(=O)CBr)cc1

| conformer | shape | relative energy (kJ/mol) |
| --- | --- | --- |
| 1 | C4-C5-C6-C7 92°; C5-C6-C7-O8 -5°; C6-C7-O9-C10 -160°; C7-O9-C10-O11 -147°; O9-C10-C12-Br13 46° | 0.00 |
| 2 | C4-C5-C6-C7 -93°; C5-C6-C7-O8 -101°; C6-C7-O9-C10 167°; C7-O9-C10-O11 145°; O9-C10-C12-Br13 -48° | 0.61 |
| 3 | C4-C5-C6-C7 -106°; C5-C6-C7-O8 -105°; C6-C7-O9-C10 167°; C7-O9-C10-O11 144°; O9-C10-C12-Br13 -48° | 1.00 |
| 4 | C4-C5-C6-C7 -73°; C5-C6-C7-O8 97°; C6-C7-O9-C10 -70°; C7-O9-C10-O11 -7°; O9-C10-C12-Br13 -81° | 1.28 |
| 5 | C4-C5-C6-C7 81°; C5-C6-C7-O8 -102°; C6-C7-O9-C10 -165°; C7-O9-C10-O11 -147°; O9-C10-C12-Br13 153° | 3.49 |

Cc1ccc(CC(=O)OC(=O)CC(C)C)cc1

| conformer | shape | relative energy (kJ/mol) |
| --- | --- | --- |
| 1 | C4-C5-C6-C7 -119°; C5-C6-C7-O8 -140°; C6-C7-O9-C10 42°; C7-O9-C10-O11 29°; O9-C10-C12-C13 -168° | 0.00 |
| 2 | C4-C5-C6-C7 -42°; C5-C6-C7-O8 137°; C6-C7-O9-C10 -38°; C7-O9-C10-O11 -20°; O9-C10-C12-C13 -173° | 0.95 |
| 3 | C4-C5-C6-C7 -107°; C5-C6-C7-O8 -106°; C6-C7-O9-C10 -159°; C7-O9-C10-O11 -136°; O9-C10-C12-C13 105° | 2.56 |
| 4 | C4-C5-C6-C7 -56°; C5-C6-C7-O8 123°; C6-C7-O9-C10 125°; C7-O9-C10-O11 -8°; O9-C10-C12-C13 121° | 4.19 |
| 5 | C4-C5-C6-C7 -99°; C5-C6-C7-O8 -102°; C6-C7-O9-C10 -168°; C7-O9-C10-O11 -118°; O9-C10-C12-C13 -173° | 5.44 |

Cc1ccc(CC(=O)OC(=O)CC2CCC2)cc1

| conformer | shape | relative energy (kJ/mol) |
| --- | --- | --- |
| 1 | C4-C5-C6-C7 -60°; C5-C6-C7-O8 132°; C6-C7-O9-C10 -41°; C7-O9-C10-O11 -19°; O9-C10-C12-C13 -58° | 0.00 |
| 2 | C4-C5-C6-C7 -97°; C5-C6-C7-O8 -97°; C6-C7-O9-C10 -164°; C7-O9-C10-O11 -135°; O9-C10-C12-C13 48° | 0.21 |
| 3 | C4-C5-C6-C7 62°; C5-C6-C7-O8 -135°; C6-C7-O9-C10 42°; C7-O9-C10-O11 26°; O9-C10-C12-C13 -174° | 3.75 |
| 4 | C4-C5-C6-C7 71°; C5-C6-C7-O8 -131°; C6-C7-O9-C10 47°; C7-O9-C10-O11 19°; O9-C10-C12-C13 2° | 4.95 |
| 5 | C4-C5-C6-C7 62°; C5-C6-C7-O8 -135°; C6-C7-O9-C10 44°; C7-O9-C10-O11 23°; O9-C10-C12-C13 -47° | 7.13 |

Cc1ccc(CC(=O)OC(=O)C[C@H]2CO2)cc1

| conformer | shape | relative energy (kJ/mol) |
| --- | --- | --- |
| 1 | C4-C5-C6-C7 -118°; C5-C6-C7-O8 -139°; C6-C7-O9-C10 43°; C7-O9-C10-O11 27°; O9-C10-C12-C13 -175° | 0.00 |
| 2 | C4-C5-C6-C7 -94°; C5-C6-C7-O8 -98°; C6-C7-O9-C10 -166°; C7-O9-C10-O11 -135°; O9-C10-C12-C13 39° | 2.19 |
| 3 | C4-C5-C6-C7 -90°; C5-C6-C7-O8 -10°; C6-C7-O9-C10 -162°; C7-O9-C10-O11 -139°; O9-C10-C12-C13 53° | 2.71 |
| 4 | C4-C5-C6-C7 78°; C5-C6-C7-O8 -103°; C6-C7-O9-C10 -165°; C7-O9-C10-O11 -127°; O9-C10-C12-C13 -145° | 4.18 |

Cc1ccc(CC(=O)OC(=O)CCCl)cc1

| conformer | shape | relative energy (kJ/mol) |
| --- | --- | --- |
| 1 | C4-C5-C6-C7 -118°; C5-C6-C7-O8 -140°; C6-C7-O9-C10 41°; C7-O9-C10-O11 31°; O9-C10-C12-C13 179° | 0.00 |
| 2 | C4-C5-C6-C7 61°; C5-C6-C7-O8 -124°; C6-C7-O9-C10 41°; C7-O9-C10-O11 9°; O9-C10-C12-C13 41° | 3.21 |
| 3 | C4-C5-C6-C7 -92°; C5-C6-C7-O8 97°; C6-C7-O9-C10 157°; C7-O9-C10-O11 144°; O9-C10-C12-C13 -147° | 5.05 |
| 4 | C4-C5-C6-C7 -99°; C5-C6-C7-O8 -101°; C6-C7-O9-C10 -154°; C7-O9-C10-O11 -148°; O9-C10-C12-C13 158° | 6.32 |
| 5 | C4-C5-C6-C7 -101°; C5-C6-C7-O8 -28°; C6-C7-O9-C10 49°; C7-O9-C10-O11 13°; O9-C10-C12-C13 49° | 9.77 |